Geometry, calculated (isolated molecules, Å, at the energy minimum)

22
C11H9NO
H -2.131 -1.182 -2.759
O 1.809 -1.346 3.702
H -0.705 -1.977 -0.904
C -0.811 -0.917 -1.089
C 1.561 0.334 1.804
H 0.244 2.075 0.105
C 0.704 -0.453 0.829
N -3.228 1.723 -4.324
C 1.048 -1.656 1.332
C -0.275 1.364 -0.524
H 0.871 -1.254 3.888
H 1.009 0.908 2.547
C 2.010 -1.066 2.339
H 0.782 -2.677 1.093
H 3.058 -1.284 2.141
C -0.134 -0.003 -0.272
C -1.739 0.894 -2.371
C -1.070 1.815 -1.566
H 2.344 0.957 1.370
H -1.176 2.872 -1.761
C -1.609 -0.478 -2.129
C -2.563 1.353 -3.451
SMILES: N#Cc1ccc(C2=C[C@H](O)C2)cc1

23
C11H7F3OS
C 3.617 0.441 -0.811
O -3.306 -1.453 1.460
C 1.233 0.126 -0.545
F -5.460 -1.403 1.463
C 2.171 0.589 -2.726
C -1.332 -0.204 2.181
H 0.651 0.772 2.191
S -1.292 -0.999 -0.272
H 2.660 -0.014 1.054
F -4.438 -0.321 -0.092
C 1.071 0.334 -1.917
C 0.082 -0.140 0.324
C -2.079 -0.859 1.252
H 0.078 0.316 -2.347
H 4.606 0.473 -0.378
H 2.029 0.752 -3.785
H -1.666 -0.029 3.191
C -4.390 -0.685 1.186
C 3.447 0.647 -2.176
H 4.302 0.846 -2.806
C 2.520 0.176 -0.001
F -4.418 0.425 1.917
C -0.086 0.211 1.638
SMILES: FC(F)(F)Oc1ccc(-c2ccccc2)s1

20
C7H10ClNS
H -0.973 -1.712 -1.515
H 1.836 0.514 -0.338
C 1.275 0.020 0.458
H 2.262 -1.638 -1.705
H 0.078 -1.744 0.710
H 0.793 1.939 1.332
S 1.769 -2.421 -0.736
C -0.392 0.481 2.217
C 0.574 -1.211 -0.106
H -1.550 2.055 0.465
H 0.049 -0.373 -2.010
N -0.934 0.022 3.130
C -0.462 -0.821 -1.154
C 0.270 1.032 1.027
H -2.045 -0.307 0.218
H 1.983 -0.270 1.232
Cl -0.057 2.390 -1.290
C -1.476 0.168 -0.586
H -2.187 0.473 -1.352
C -0.814 1.402 0.003
SMILES: N#C[C@H]1C[C@H](S)CC[C@@H]1Cl

20
C7H10ClNS
Cl 2.019 2.170 1.262
C -1.247 -0.757 -0.081
C 0.963 1.925 -1.634
N 1.521 2.440 -2.506
C 0.246 1.221 -0.568
H 1.987 0.147 0.100
H -0.827 -1.743 1.787
S -2.205 -2.131 -0.777
C 0.451 -0.010 1.608
H -0.467 1.922 -0.127
H -2.013 -0.114 0.363
H 0.434 -1.908 0.578
H -1.154 -2.804 -1.262
H 1.156 -0.333 2.373
C -0.285 -1.206 1.010
H 0.203 -0.639 -1.661
H -1.208 0.372 -1.924
C -0.512 0.022 -1.164
C 1.198 0.760 0.535
H -0.260 0.666 2.089
SMILES: N#C[C@H]1C[C@@H](S)CC[C@@H]1Cl

31
C13H8BN5O2S2
H -1.226 2.112 1.340
S 0.656 3.633 3.813
C 2.702 0.197 1.991
H 3.128 -2.527 0.034
N 1.559 -1.204 -0.118
O -3.548 -2.877 -4.192
H 4.272 -1.284 1.866
N -2.371 1.276 -2.074
C -0.424 2.385 2.008
C 1.462 0.617 1.459
H -0.554 1.354 -0.288
O -2.220 -3.316 -2.355
H -1.804 -2.955 -1.575
C -2.021 -0.010 -2.052
C 1.568 2.345 3.151
C 0.961 -0.110 0.338
C 0.847 1.735 2.120
C -2.854 -0.841 -2.868
C 3.313 0.936 3.057
H 4.279 0.607 3.424
H -0.506 -1.462 -1.423
N -3.801 -0.139 -3.496
C 3.325 -0.946 1.468
C -0.222 0.335 -0.406
B -2.855 -2.403 -3.134
C -0.874 -0.457 -1.271
N -0.644 3.387 2.827
C 2.702 -1.624 0.449
H -3.997 -2.166 -4.656
N 2.792 1.988 3.622
S -3.643 1.413 -3.059
SMILES: OB(O)c1nsnc1/C=C/c1nccc2cnc3sncc3c12